Calculated bond lengths and angles (gas phase, atoms numbered as in the SMILES, hydrogens last)

CC(C)(C)BCC=O:

bond: length (Å)
- C1-C2: 1.547
- C2-C3: 1.529
- C2-C4: 1.527
- C2-B5: 1.565
- B5-C6: 1.569
- C6-C7: 1.494
- C7=O8: 1.207
- C1-H9: 1.091
- C1-H10: 1.091
- C1-H11: 1.092
- C3-H12: 1.090
- C3-H13: 1.091
- C3-H14: 1.093
- C4-H15: 1.092
- C4-H16: 1.091
- C4-H17: 1.090
- B5-H18: 1.198
- C6-H19: 1.103
- C6-H20: 1.088
- C7-H21: 1.105

angle: value (degrees)
- C1-C2-C3: 108.7
- C1-C2-C4: 108.9
- C1-C2-B5: 101.3
- C3-C2-C4: 109.8
- C3-C2-B5: 112.4
- C4-C2-B5: 115.3
- C2-B5-C6: 123.8
- B5-C6-C7: 112.8
- C6-C7-O8: 124.3

Oc1ncccc1Cl:

bond: length (Å)
- O1-C2: 1.342
- C2:N3: 1.320
- N3:C4: 1.339
- C4:C5: 1.382
- C5:C6: 1.393
- C6:C7: 1.380
- C7-Cl8: 1.720
- C7:C2: 1.401
- O1-H9: 0.964
- C4-H10: 1.081
- C5-H11: 1.079
- C6-H12: 1.080

angle: value (degrees)
- O1-C2-N3: 118.1
- O1-C2-C7: 119.0
- N3-C2-C7: 122.9
- C2-N3-C4: 118.3
- N3-C4-C5: 123.2
- C4-C5-C6: 118.3
- C5-C6-C7: 119.0
- C6-C7-Cl8: 121.2
- C6-C7-C2: 118.4
- Cl8-C7-C2: 120.4

N#Cc1ccc(/C=C/C(=O)OCCF)cc1:

bond: length (Å)
- N1#C2: 1.158
- C2-C3: 1.434
- C3:C4: 1.399
- C4:C5: 1.383
- C5:C6: 1.401
- C6-C7: 1.462
- C7=C8: 1.339
- C8-C9: 1.476
- C9=O10: 1.207
- C9-O11: 1.346
- O11-C12: 1.432
- C12-C13: 1.503
- C13-F14: 1.385
- C6:C15: 1.398
- C15:C16: 1.387
- C16:C3: 1.394
- C4-H17: 1.080
- C5-H18: 1.080
- C7-H19: 1.084
- C8-H20: 1.080
- C12-H21: 1.086
- C12-H22: 1.089
- C13-H23: 1.087
- C13-H24: 1.090
- C15-H25: 1.081
- C16-H26: 1.080

angle: value (degrees)
- N1-C2-C3: 180.0
- C2-C3-C4: 119.9
- C2-C3-C16: 120.0
- C4-C3-C16: 120.1
- C3-C4-C5: 119.9
- C4-C5-C6: 120.7
- C5-C6-C7: 122.8
- C5-C6-C15: 118.7
- C7-C6-C15: 118.5
- C6-C7-C8: 126.5
- C7-C8-C9: 119.6
- C8-C9-O10: 125.7
- C8-C9-O11: 110.5
- O10-C9-O11: 123.8